**Computed enthalpies of homolysis (isolated molecules, 298.15 K, from a machine-learned potential, ±0.6 kcal/mol)**

**CC(=O)Oc1cccc(Cc2cccs2)c1**

bond: radicals formed; enthalpy of homolysis (kcal/mol)
C-C: methyl radical ([CH3]) + O=[C]Oc1cccc(Cc2cccs2)c1; 93.5
C-O: acetyl radical (C[C]=O) + [O]c1cccc(Cc2cccs2)c1; 76.0
C-O: CC([O])=O + [c]1cccc(Cc2cccs2)c1; 100.2
C-C: CC(=O)Oc1c[c]ccc1 + [CH2]c1cccs1; 88.6
C-C: [CH2]c1cccc(OC(C)=O)c1 + [c]1cccs1; 96.0
C-H: [CH2]C(=O)Oc1cccc(Cc2cccs2)c1 + hydrogen atom ([H]); 98.5
C-H: CC(=O)Oc1[c]ccc(Cc2cccs2)c1 + hydrogen atom ([H]); 115.0
C-H: CC(=O)Oc1c[c]cc(Cc2cccs2)c1 + hydrogen atom ([H]); 112.9
C-H: CC(=O)Oc1cc[c]c(Cc2cccs2)c1 + hydrogen atom ([H]); 113.5
C-H: CC(=O)Oc1cccc([CH]c2cccs2)c1 + hydrogen atom ([H]); 79.8
C-H: CC(=O)Oc1cccc(Cc2[c]ccs2)c1 + hydrogen atom ([H]); 115.6
C-H: CC(=O)Oc1cccc(Cc2c[c]cs2)c1 + hydrogen atom ([H]); 115.2
C-H: CC(=O)Oc1cccc(Cc2cc[c]s2)c1 + hydrogen atom ([H]); 117.4
C-H: CC(=O)Oc1[c]c(Cc2cccs2)ccc1 + hydrogen atom ([H]); 113.9

**CC(=O)c1cccc(CCC#N)c1**

C-C: methyl radical ([CH3]) + N#CCCc1cccc([C]=O)c1; 85.4
C-C: acetyl radical (C[C]=O) + N#CCCc1c[c]ccc1; 98.3
C-C: CC(=O)c1c[c]ccc1 + [CH2]CC#N; 104.4
C-C: [CH2]c1cccc(C(C)=O)c1 + [CH2]C#N; 71.6
C-C: [CH2]Cc1cccc(C(C)=O)c1 + [C]#N; 121.5
C-H: [CH2]C(=O)c1cccc(CCC#N)c1 + hydrogen atom ([H]); 96.3
C-H: CC(=O)c1[c]ccc(CCC#N)c1 + hydrogen atom ([H]); 112.3
C-H: CC(=O)c1c[c]cc(CCC#N)c1 + hydrogen atom ([H]); 112.8
C-H: CC(=O)c1cc[c]c(CCC#N)c1 + hydrogen atom ([H]); 112.6
C-H: CC(=O)c1cccc([CH]CC#N)c1 + hydrogen atom ([H]); 90.5
C-H: CC(=O)c1cccc(C[CH]C#N)c1 + hydrogen atom ([H]); 93.7
C-H: CC(=O)c1[c]c(CCC#N)ccc1 + hydrogen atom ([H]); 112.0